Calculated binding of pairs of molecules (gas phase, best geometry found, against the relaxed molecules far apart, machine-learned potential, ±0.4 kJ/mol):

pair                              interaction energy (kJ/mol)  closest contact
CC(=O)C(C)=O with CC(=O)O         -34                          O···H 1.87 Å
N#CCN1CC1 with C#N                -19                          H···N 2.69 Å
O/N=C/S with O                    -32                          H···O 1.94 Å
O=[N+]([O-])CBr with N#Cc1ccccc1  -31                          H···N 2.34 Å
NCCCBr with C#N                   -23                          N···H 2.10 Å
C#N with CC#N                     -25                          H···N 2.16 Å
NC[C@@H](O)CO with CCO            -18                          O···H 1.89 Å
CCCCC with CCl                    -9                           H···H 2.38 Å
O=C(Cl)CS with F                  -27                          O···H 1.80 Å
NCCO[SiH2][SiH3] with C1CCOC1     -32                          H···O 2.09 Å
CC(C)=O with COC                  -18                          O···H 2.49 Å
C#CNC(C)=O with F                 -45                          O···H 1.66 Å

20
CC(=O)C(C)=O and CC(=O)O, interaction energy -34 kJ/mol
C -0.274 1.642 -2.138
C -0.566 0.284 -1.595
O -1.597 -0.010 -1.023
C 0.521 -0.784 -1.796
C 0.318 -2.101 -1.114
O 1.464 -0.525 -2.508
H -1.146 2.277 -2.026
H 0.569 2.050 -1.580
H 0.038 1.575 -3.178
H 0.282 -1.952 -0.036
H -0.636 -2.533 -1.413
H 1.136 -2.765 -1.373
C 0.401 0.542 3.321
C 0.014 0.322 1.892
O 0.732 0.528 0.940
O -1.240 -0.134 1.780
H 1.453 0.794 3.381
H -0.199 1.353 3.731
H 0.187 -0.351 3.903
H -1.456 -0.210 0.834

15
N#CCN1CC1 and C#N, interaction energy -19 kJ/mol
N 2.599 1.004 -0.364
C 1.708 0.315 -0.624
C 0.533 -0.502 -0.946
N 0.226 -1.397 0.157
C -1.186 -1.776 0.213
C -0.636 -0.799 1.180
H -0.286 0.191 -1.179
H 0.750 -1.091 -1.836
H -1.371 -2.795 0.516
H -1.835 -1.392 -0.564
H -0.914 0.239 1.049
H -0.417 -1.107 2.190
C 0.299 3.059 0.075
N -0.787 2.693 -0.057
H 1.316 3.359 0.190

10
O/N=C/S and O, interaction energy -32 kJ/mol
O 0.427 -1.435 0.073
N 0.302 -0.087 -0.272
C 1.009 0.188 -1.295
S 1.070 1.789 -1.981
H -0.139 -1.492 0.857
H 1.611 -0.566 -1.794
H 0.242 2.333 -1.080
O -1.263 -0.450 2.050
H -1.039 0.209 1.381
H -2.220 -0.488 2.061